**Conformers (computed, gas phase, atoms numbered as in the SMILES, hydrogens last, ±0.1 kcal/mol)**

O=C(C[SiH3])/N=C/[SiH3]

conformer: shape, relative energy (kcal/mol)
- 1: O1-C2-C3-Si4 -89°; O1-C2-N5-C6 -49°, 0.00
- 2: O1-C2-C3-Si4 -5°; O1-C2-N5-C6 57°, 1.23
- 3: O1-C2-C3-Si4 -20°; O1-C2-N5-C6 55°, 1.24

16
O=C(C[SiH3])/N=C/[SiH3] conformer 1, 0.00 kcal/mol
O 1.9859 -0.8268 0.1723
C 1.0431 -0.1535 -0.1702
C 1.1513 1.1467 -0.8961
Si 1.2727 2.5983 0.3035
N -0.2987 -0.4906 0.1816
C -0.6522 -1.7032 -0.0267
Si -2.3803 -2.2692 0.4507
H 0.2725 1.3052 -1.5216
H 2.0506 1.1340 -1.5095
H 1.3950 3.8381 -0.4860
H 0.0640 2.6630 1.1417
H 2.4644 2.4324 1.1530
H 0.0666 -2.3983 -0.4785
H -2.2634 -3.4334 1.3481
H -3.0796 -1.1582 1.1107
H -3.0920 -2.6845 -0.7730

16
O=C(C[SiH3])/N=C/[SiH3] conformer 2, 1.23 kcal/mol
O -0.0841 -0.6519 1.6883
C 0.0321 -0.5415 0.4894
C 1.1881 -1.0996 -0.2910
Si 2.4855 -1.8597 0.8377
N -0.9669 0.0758 -0.3058
C -1.2875 1.2796 -0.0111
Si -2.6358 2.1577 -0.9845
H 0.7986 -1.8355 -0.9977
H 1.6147 -0.3045 -0.9080
H 3.5945 -2.3393 -0.0124
H 3.0068 -0.8458 1.7699
H 1.9231 -2.9992 1.5795
H -0.7667 1.7874 0.8109
H -3.2386 1.2048 -1.9265
H -3.6377 2.6785 -0.0362
H -2.0262 3.2931 -1.7025

16
O=C(C[SiH3])/N=C/[SiH3] conformer 3, 1.24 kcal/mol
O -0.4151 -0.9985 1.4899
C -0.3334 -0.6451 0.3359
C 0.2500 -1.4963 -0.7553
Si 1.3515 -2.8531 -0.0604
N -0.8568 0.5976 -0.1068
C -0.4530 1.6469 0.5058
Si -1.1279 3.3344 0.0241
H 0.7782 -0.8655 -1.4723
H -0.5839 -1.9356 -1.3092
H 0.5601 -3.8452 0.6830
H 2.0182 -3.5217 -1.1962
H 2.3779 -2.2586 0.8140
H 0.2858 1.5461 1.3108
H -0.0167 4.1459 -0.5082
H -2.1776 3.1574 -0.9886
H -1.6570 3.9916 1.2335

O=C(C[SiH3])/N=C\[SiH3]

- 1: O1-C2-C3-Si4 94°; O1-C2-N5-C6 26°, 0.00
- 2: O1-C2-C3-Si4 98°; O1-C2-N5-C6 -31°, 0.20
- 3: O1-C2-C3-Si4 10°; O1-C2-N5-C6 -42°, 1.65
- 4: O1-C2-C3-Si4 12°; O1-C2-N5-C6 -33°, 1.65

16
O=C(C[SiH3])/N=C\[SiH3] conformer 1, 0.00 kcal/mol
O 0.6980 -0.3645 -1.0772
C -0.1452 -0.1708 -0.2254
C -1.4018 -0.9527 -0.0995
Si -1.2083 -2.3892 1.1122
N 0.0261 0.8069 0.8032
C 0.8035 1.7799 0.4938
Si 1.7237 2.0698 -1.1496
H -1.6778 -1.3570 -1.0716
H -2.1944 -0.3124 0.2881
H -2.5182 -3.0540 1.2359
H -0.7743 -1.8875 2.4260
H -0.2153 -3.3418 0.5862
H 0.9558 2.5056 1.2929
H 2.1250 3.4931 -1.0663
H 0.8530 1.9111 -2.3238
H 2.9501 1.2635 -1.2249

16
O=C(C[SiH3])/N=C\[SiH3] conformer 2, 0.20 kcal/mol
O 0.0364 -1.5732 0.6125
C -0.1110 -0.4100 0.9250
C 0.9193 0.4040 1.6232
Si 1.8971 1.4530 0.3938
N -1.3122 0.3035 0.6300
C -1.9122 -0.0689 -0.4414
Si -1.3647 -1.4074 -1.6816
H 1.6157 -0.2562 2.1374
H 0.4418 1.0798 2.3311
H 2.9387 2.1850 1.1358
H 1.0009 2.4083 -0.2808
H 2.5210 0.5712 -0.6086
H -2.8477 0.4545 -0.6401
H 0.0691 -1.3061 -1.9948
H -2.1324 -1.0869 -2.9057
H -1.7597 -2.7507 -1.2357

16
O=C(C[SiH3])/N=C\[SiH3] conformer 3, 1.65 kcal/mol
O 0.6796 -0.8154 -0.6259
C 0.3500 -0.3935 0.4639
C 1.0135 0.7719 1.1326
Si 2.1919 1.6674 -0.0271
N -0.6727 -1.0156 1.2225
C -1.7104 -1.3928 0.5710
Si -2.0638 -1.1616 -1.2850
H 1.5412 0.3957 2.0126
H 0.2420 1.4384 1.5255
H 2.7255 2.8440 0.6887
H 1.4683 2.1240 -1.2263
H 3.3098 0.7892 -0.4075
H -2.4574 -1.9145 1.1698
H -3.5354 -1.2312 -1.3996
H -1.4776 -2.2618 -2.0637
H -1.6046 0.1558 -1.7515

16
O=C(C[SiH3])/N=C\[SiH3] conformer 4, 1.65 kcal/mol
O -0.3928 0.5598 -0.8754
C 0.4552 0.4361 -0.0149
C 0.3476 1.0569 1.3429
Si -1.3724 1.7337 1.6870
N 1.6604 -0.2832 -0.2473
C 1.5587 -1.2792 -1.0498
Si 0.0008 -1.9206 -1.9388
H 1.0949 1.8530 1.3993
H 0.6591 0.3236 2.0900
H -1.3873 2.2480 3.0711
H -2.3698 0.6566 1.5627
H -1.6912 2.8333 0.7626
H 2.4981 -1.7953 -1.2504
H 0.3573 -3.3045 -2.3204
H -0.2486 -1.1550 -3.1684
H -1.1701 -1.9631 -1.0502

N=C=NCCc1ccccc1

- 1: C2-N3-C4-C5 83°; N3-C4-C5-C6 -60°; C4-C5-C6-C7 100°, 0.00
- 2: C2-N3-C4-C5 86°; N3-C4-C5-C6 -61°; C4-C5-C6-C7 97°, 0.01
- 3: C2-N3-C4-C5 120°; N3-C4-C5-C6 176°; C4-C5-C6-C7 92°, 1.47
- 4: C2-N3-C4-C5 107°; N3-C4-C5-C6 62°; C4-C5-C6-C7 87°, 2.15

COC(=O)[C@@H]1CC[C@@H]2S[C@@H](CSc3nnn[nH]3)[C@H](CN)[C@@H]2C[C@@H]1F

- 1: C1-O2-C3-O4 -3°; O2-C3-C5-C6 70°; S9-C10-C11-S12 58°; C10-C11-S12-C13 102°; C11-S12-C13-N14 -14°, 0.00
- 2: C1-O2-C3-O4 2°; O2-C3-C5-C6 -126°; S9-C10-C11-S12 -63°; C10-C11-S12-C13 -77°; C11-S12-C13-N14 -4°, 0.81
- 3: C1-O2-C3-O4 2°; O2-C3-C5-C6 -121°; S9-C10-C11-S12 -65°; C10-C11-S12-C13 -76°; C11-S12-C13-N14 2°, 1.72
- 4: C1-O2-C3-O4 4°; O2-C3-C5-C6 -175°; S9-C10-C11-S12 -63°; C10-C11-S12-C13 -75°; C11-S12-C13-N14 -7°, 1.97
- 5: C1-O2-C3-O4 -1°; O2-C3-C5-C6 -2°; S9-C10-C11-S12 -178°; C10-C11-S12-C13 69°; C11-S12-C13-N14 103°; hydrogen bond N17-H···N20 1.83 Å, 2.91

COC(=O)[C@@H]1CC[C@@H]2S[C@H](CSc3nnn[nH]3)[C@H](CN)[C@@H]2C[C@@H]1F

- 1: C1-O2-C3-O4 1°; O2-C3-C5-C6 -105°; S9-C10-C11-S12 57°; C10-C11-S12-C13 -113°; C11-S12-C13-N14 -140°; hydrogen bond N17-H···O4 2.11 Å, 0.00
- 2: C1-O2-C3-O4 0°; O2-C3-C5-C6 -88°; S9-C10-C11-S12 162°; C10-C11-S12-C13 -76°; C11-S12-C13-N14 3°, 1.39
- 3: C1-O2-C3-O4 -2°; O2-C3-C5-C6 11°; S9-C10-C11-S12 164°; C10-C11-S12-C13 128°; C11-S12-C13-N14 128°; hydrogen bond N17-H···N20 1.83 Å, 2.31

O=S(=O)(c1cnccn1)[C@@H]1Cc2ccncc21

- 1: O1-S2-C4-C5 -16°; O1-S2-C10-C11 44°, 0.00
- 2: O1-S2-C4-C5 -4°; O1-S2-C10-C11 169°, 0.18
- 3: O1-S2-C4-C5 114°; O1-S2-C10-C11 30°, 0.82
- 4: O1-S2-C4-C5 -109°; O1-S2-C10-C11 65°, 0.90